A distorted molecule, calculated forces (eV/Å, ±0.009) and positions (Å). Atoms in the order of the SMILES, hydrogens last

**CS[C@](O)(C#N)CCc1ccccc1**

Energy above the relaxed shape: 4.16 eV

Forces:
C1 -3.77 1.24 2.45
S2 2.39 0.71 1.44
C3 0.25 1.80 4.32
O4 0.91 1.02 0.69
C5 1.31 -2.15 -7.52
N6 -0.40 1.15 3.72
C7 -3.52 -2.20 -8.51
C8 -2.58 -0.81 1.64
C9 0.93 -0.84 0.47
C10 2.37 -8.11 0.60
C11 -5.82 11.79 2.30
C12 0.13 -0.22 -0.58
C13 0.08 -2.35 0.14
C14 2.17 -1.42 -0.74
H15 0.22 -1.35 -3.49
H16 -0.16 -1.37 0.87
H17 1.34 -0.19 -0.65
H18 -0.73 -0.10 -0.22
H19 0.93 -1.05 2.23
H20 -0.31 1.38 1.66
H21 3.19 1.75 1.21
H22 0.09 0.04 0.18
H23 1.91 1.19 -1.98
H24 -0.77 -2.43 0.38
H25 0.07 1.12 -0.54
H26 -0.62 1.22 0.41
H27 0.37 0.16 -0.47

Positions:
C1 -1.39 -3.25 -0.92
S2 0.03 -2.59 -0.29
C3 0.18 -1.17 -1.36
O4 -1.00 -0.38 -1.22
C5 0.14 -1.59 -2.66
N6 0.22 -1.96 -3.79
C7 1.62 -0.37 -0.90
C8 1.80 -0.01 0.46
C9 0.78 1.03 0.93
C10 0.84 2.36 0.41
C11 -0.14 3.00 0.84
C12 -1.10 2.81 1.89
C13 -1.12 1.58 2.40
C14 -0.21 0.68 1.87
H15 -1.25 -3.71 -1.80
H16 -1.65 -3.99 -0.22
H17 -2.32 -2.61 -0.84
H18 -0.75 0.22 -0.49
H19 1.46 0.48 -1.74
H20 2.31 -1.11 -1.46
H21 2.76 0.26 0.34
H22 1.75 -0.90 1.08
H23 1.46 2.55 -0.37
H24 -0.07 4.17 0.53
H25 -1.83 3.48 2.29
H26 -1.75 1.03 3.08
H27 -0.26 -0.33 2.29